Computed positions (Å) and forces (meV/Å, ±9), distorted molecules. Atoms in the order of the SMILES, hydrogens last

O=C1[C@H](CCl)CC[C@H]1Br

Energy above the relaxed shape: 266 meV

17
positions, forces
O -2.018 -0.005 -1.256 -1522 332 -1246
C -1.139 -0.278 -0.514 531 1421 1126
C -0.443 0.759 0.411 1056 -2124 -480
C -0.147 1.990 -0.348 -850 1304 -834
Cl 1.042 1.779 -1.682 -231 -113 220
C 0.793 -0.026 0.937 -418 455 -563
C 0.920 -1.240 0.024 1646 -768 -126
C -0.462 -1.568 -0.409 -274 -2142 400
Br -1.374 -2.545 1.084 31 273 -274
H -1.081 0.951 1.233 -871 541 675
H -1.067 2.426 -0.794 565 -545 70
H 0.249 2.757 0.281 477 381 442
H 0.656 -0.314 1.952 -392 -418 749
H 1.673 0.579 0.949 634 383 -293
H 1.470 -2.094 0.490 -553 664 -367
H 1.469 -0.973 -0.894 -49 56 291
H -0.621 -2.226 -1.268 221 302 210

CC(C)[C@@H]1C=C[C@@H](C(F)F)C=C1

Energy above the relaxed shape: 5639 meV

26
positions, forces
C 1.354 -0.951 -1.602 -6891 -8011 -3886
C 0.025 -0.340 -1.958 -201 -1648 -644
C -0.998 -1.358 -2.659 6803 -589 -2086
C -0.591 0.334 -0.793 -2391 550 -1407
C 0.184 1.348 -0.277 6590 7966 2492
C 0.842 1.596 0.993 -9573 -11381 -4530
C 0.568 0.517 2.095 -2247 2737 -1243
C -0.167 1.277 3.241 9123 -5654 3044
F -0.457 0.220 4.329 701 2992 -2229
F 0.727 2.248 3.699 -1494 -1250 276
C -0.414 -0.513 1.533 2593 1641 2128
C -0.866 -0.438 0.316 -4370 -7893 1556
H 2.061 -0.479 -1.229 5785 4903 4100
H 1.757 -1.276 -2.588 -166 -436 662
H 1.023 -1.904 -0.985 1475 1615 -1008
H 0.299 0.410 -2.638 -318 1312 -1303
H -1.837 -0.886 -2.830 -4334 2651 -1138
H -1.244 -2.187 -2.067 225 -1387 728
H -0.517 -1.678 -3.771 -1341 579 3178
H -1.566 0.727 -1.112 26 303 -288
H 0.547 2.182 -1.025 -895 -1510 1131
H 1.383 2.311 1.103 6308 8366 1374
H 1.520 0.172 2.383 844 -832 939
H -0.980 1.672 2.996 -7011 3248 -1633
H -0.647 -1.231 2.287 -671 -626 -158
H -1.599 -1.401 0.157 1428 2351 -53